Bonds broken and formed, computed (isolated molecules, 298.15 K, bond dissociation enthalpies in kJ/mol, ±2 kJ/mol)

CC(C)CC(O)C[N+](=O)[O-] + Cl (hydrogen chloride) -> CC(C)(Cl)CC(O)C[N+](=O)[O-] + [H][H] (hydrogen)
Broken: C-H in CC(C)CC(O)C[N+](=O)[O-] 406, Cl-H in Cl (hydrogen chloride) 431
Formed: C-Cl in CC(C)(Cl)CC(O)C[N+](=O)[O-] 353, H-H in [H][H] (hydrogen) 435
ΔH = 837 - 788 = 49 kJ/mol

C#Cc1ncnc2c1NC(C(C)=O)C(C=C)C2 + Cl (hydrogen chloride) -> C#Cc1ncnc2c1NC(C(C)=O)C(C=C)C2Cl + [H][H] (hydrogen)
Broken: C-H in C#Cc1ncnc2c1NC(C(C)=O)C(C=C)C2 362, Cl-H in Cl (hydrogen chloride) 431
Formed: C-Cl in C#Cc1ncnc2c1NC(C(C)=O)C(C=C)C2Cl 297, H-H in [H][H] (hydrogen) 435
ΔH = 793 - 732 = 61 kJ/mol

CC#CC(O)CCC(=O)O + Br (hydrogen bromide) -> CBr (bromomethane) + C#CC(O)CCC(=O)O
Broken: C-C in CC#CC(O)CCC(=O)O 521, Br-H in Br (hydrogen bromide) 365
Formed: C-Br in CBr (bromomethane) 294, C-H in C#CC(O)CCC(=O)O 552
ΔH = 886 - 846 = 40 kJ/mol

CC(O)CCl + O (water) -> CO (methanol) + OCCCl
Broken: C-C in CC(O)CCl 363, O-H in O (water) 496
Formed: C-O in CO (methanol) 384, C-H in OCCCl 395
ΔH = 859 - 779 = 80 kJ/mol